Computed conformers (gas phase, atoms numbered as in the SMILES, hydrogens last, machine-learned potential, ±0.1 kcal/mol):

COC(=O)[C@@]1(Cc2nc(S(C)(=O)=O)nnc2N(C)C)C[C@@H]1SCO

conformer  shape                                                                                     energy above the lowest (kcal/mol)
1          C1-O2-C3-O4 5°; O2-C3-C5-C6 2°; C3-C5-C6-C7 62°; C5-C6-C7-N8 22°; N8-C9-S10-C11 175°      0.00
2          C1-O2-C3-O4 10°; O2-C3-C5-C6 31°; C3-C5-C6-C7 65°; C5-C6-C7-N8 -25°; N8-C9-S10-C11 57°    0.99
3          C1-O2-C3-O4 1°; O2-C3-C5-C6 -175°; C3-C5-C6-C7 61°; C5-C6-C7-N8 25°; N8-C9-S10-C11 -58°   2.21
4          C1-O2-C3-O4 10°; O2-C3-C5-C6 16°; C3-C5-C6-C7 70°; C5-C6-C7-N8 -20°; N8-C9-S10-C11 -173°  3.13
5          C1-O2-C3-O4 0°; O2-C3-C5-C6 10°; C3-C5-C6-C7 49°; C5-C6-C7-N8 -113°; N8-C9-S10-C11 -178°  4.68

COC(=O)[C@@]1(Cc2nc(S(C)(=O)=O)nnc2N(C)C)C[C@H]1SCO

conformer  shape                                                                                                                         energy above the lowest (kcal/mol)
1          C1-O2-C3-O4 0°; O2-C3-C5-C6 -134°; C3-C5-C6-C7 65°; C5-C6-C7-N8 -36°; N8-C9-S10-C11 -61°; hydrogen bond O24-H···O4 1.94 Å     0.00
2          C1-O2-C3-O4 0°; O2-C3-C5-C6 42°; C3-C5-C6-C7 90°; C5-C6-C7-N8 102°; N8-C9-S10-C11 -178°; hydrogen bond O24-H···O4 1.91 Å      0.60
3          C1-O2-C3-O4 1°; O2-C3-C5-C6 7°; C3-C5-C6-C7 59°; C5-C6-C7-N8 28°; N8-C9-S10-C11 180°                                          0.94
4          C1-O2-C3-O4 8°; O2-C3-C5-C6 -146°; C3-C5-C6-C7 -147°; C5-C6-C7-N8 84°; N8-C9-S10-C11 -157°; hydrogen bond O24-H···O13 1.88 Å  1.39
5          C1-O2-C3-O4 2°; O2-C3-C5-C6 56°; C3-C5-C6-C7 80°; C5-C6-C7-N8 98°; N8-C9-S10-C11 -52°                                         3.58

COC(=O)[C@@]1(Cl)CC[C@@]2(C(N)=O)[C@@H](C[C@@H]2C(N)=O)C1

conformer  shape                                                                                                                                                                                                                                    energy above the lowest (kcal/mol)
1          C1-O2-C3-O4 2°; O2-C3-C5-Cl6 74°; C8-C9-C10-N11 -57°; C9-C10-N11-H27 -25°; C14-C15-C16-N17 16°; C3 on C5 equatorial; Cl6 on C5 axial; C10 on C9 axial; C15 on C9 equatorial; C14 on C13 equatorial; hydrogen bond N11-H···O18 2.19 Å     0.00
2          C1-O2-C3-O4 1°; O2-C3-C5-Cl6 -169°; C8-C9-C10-N11 -56°; C9-C10-N11-H27 -170°; C14-C15-C16-N17 20°; C3 on C5 equatorial; Cl6 on C5 axial; C10 on C9 axial; C15 on C9 equatorial; C14 on C13 equatorial; hydrogen bond N11-H···O18 2.16 Å  1.69
3          C1-O2-C3-O4 1°; O2-C3-C5-Cl6 -155°; C8-C9-C10-N11 -56°; C9-C10-N11-H27 -170°; C14-C15-C16-N17 20°; C3 on C5 equatorial; Cl6 on C5 axial; C10 on C9 axial; C15 on C9 equatorial; C14 on C13 equatorial; hydrogen bond N11-H···O18 2.15 Å  1.71

COC(=O)[C@@]1(Cl)CC[C@@]2(C(N)=O)[C@@H](C[C@H]2C(N)=O)C1

conformer  shape                                                                                                                                                                                                   energy above the lowest (kcal/mol)
1          C1-O2-C3-O4 2°; O2-C3-C5-Cl6 74°; C8-C9-C10-N11 -56°; C9-C10-N11-H27 -170°; C14-C15-C16-N17 -10°; C3 on C5 equatorial; Cl6 on C5 axial; C10 on C9 axial; C15 on C9 equatorial; C14 on C13 equatorial    0.00
2          C1-O2-C3-O4 -2°; O2-C3-C5-Cl6 -78°; C8-C9-C10-N11 -56°; C9-C10-N11-H27 -170°; C14-C15-C16-N17 -11°; C3 on C5 equatorial; Cl6 on C5 axial; C10 on C9 axial; C15 on C9 equatorial; C14 on C13 equatorial  0.44
3          C1-O2-C3-O4 2°; O2-C3-C5-Cl6 73°; C8-C9-C10-N11 -50°; C9-C10-N11-H27 176°; C14-C15-C16-N17 -167°; C3 on C5 equatorial; Cl6 on C5 axial; C10 on C9 axial; C15 on C9 equatorial; C14 on C13 equatorial    0.51

COC(=O)[C@@]1(Cl)CC[C@@]2(C(N)=O)[C@H](C[C@@H]2C(N)=O)C1

conformer  shape                                                                                                                                                                                                                          energy above the lowest (kcal/mol)
1          C1-O2-C3-O4 -3°; O2-C3-C5-Cl6 -73°; C8-C9-C10-N11 165°; C9-C10-N11-H27 173°; C14-C15-C16-N17 152°; C3 on C5 equatorial; Cl6 on C5 axial; C10 on C9 axial; C15 on C9 axial; C14 on C13 axial; hydrogen bond N11-H···O18 2.09 Å  0.00
2          C1-O2-C3-O4 -3°; O2-C3-C5-Cl6 -70°; C8-C9-C10-N11 120°; C9-C10-N11-H27 174°; C14-C15-C16-N17 177°; C3 on C5 equatorial; Cl6 on C5 axial; C10 on C9 axial; C15 on C9 axial; C14 on C13 axial; hydrogen bond N17-H···O12 2.28 Å  0.08
3          C1-O2-C3-O4 3°; O2-C3-C5-Cl6 74°; C8-C9-C10-N11 120°; C9-C10-N11-H27 174°; C14-C15-C16-N17 176°; C3 on C5 equatorial; Cl6 on C5 axial; C10 on C9 axial; C15 on C9 axial; C14 on C13 axial; hydrogen bond N17-H···O12 2.29 Å    0.17
4          C1-O2-C3-O4 0°; O2-C3-C5-Cl6 -176°; C8-C9-C10-N11 166°; C9-C10-N11-H27 21°; C14-C15-C16-N17 150°; C3 on C5 equatorial; Cl6 on C5 axial; C10 on C9 axial; C15 on C9 axial; C14 on C13 axial; hydrogen bond N11-H···O18 2.06 Å   1.58
5          C1-O2-C3-O4 0°; O2-C3-C5-Cl6 -176°; C8-C9-C10-N11 -86°; C9-C10-N11-H27 -26°; C14-C15-C16-N17 -12°; C3 on C5 equatorial; Cl6 on C5 axial; C10 on C9 axial; C15 on C9 axial; C14 on C13 axial; hydrogen bond N11-H···O18 2.02 Å  1.84

COC(=O)[C@@]1(Cl)CC[C@@]2(C(N)=O)[C@H](C[C@H]2C(N)=O)C1

conformer  shape                                                                                                                                                                                                                        energy above the lowest (kcal/mol)
1          C1-O2-C3-O4 2°; O2-C3-C5-Cl6 77°; C8-C9-C10-N11 -85°; C9-C10-N11-H27 2°; C14-C15-C16-N17 -18°; C3 on C5 equatorial; Cl6 on C5 axial; C10 on C9 axial; C15 on C9 axial; C14 on C13 axial; hydrogen bond N11-H···O18 2.01 Å    0.00
2          C1-O2-C3-O4 0°; O2-C3-C5-Cl6 -175°; C8-C9-C10-N11 -84°; C9-C10-N11-H27 0°; C14-C15-C16-N17 -16°; C3 on C5 equatorial; Cl6 on C5 axial; C10 on C9 axial; C15 on C9 axial; C14 on C13 axial; hydrogen bond N11-H···O18 2.01 Å  1.61
3          C1-O2-C3-O4 -2°; O2-C3-C5-Cl6 -60°; C8-C9-C10-N11 111°; C9-C10-N11-H27 177°; C14-C15-C16-N17 174°; hydrogen bond N11-H···O4 2.10 Å; hydrogen bond N17-H···O12 2.08 Å                                                         2.43
4          C1-O2-C3-O4 6°; O2-C3-C5-Cl6 -81°; C8-C9-C10-N11 -82°; C9-C10-N11-H27 0°; C14-C15-C16-N17 -19°; hydrogen bond N11-H···O18 2.02 Å                                                                                             2.44